Enthalpies of isomers (calculated, gas phase, 298.15 K)

**C14H17N3 (±0.7 kcal/mol)**

isomer: relative enthalpy (kcal/mol)
NCc1cc(CN)nc(Cc2ccccc2)c1: 1.3
NC[C@@H](Cc1ccc(N)cc1)c1ccncc1: 0.0
C(#C[C@@H]1C[C@H]2NCC[C@H]2CN1)c1cccnc1: 48.8
c1cncc(NC[C@@H]2CCCc3[nH]ccc32)c1: 4.7
N#Cc1ccnc(C[C@@H]2C[C@@H]3CCC[C@@H]3N2)c1: 6.4

**C9H10FNO3 (±0.6 kcal/mol)**

O=Cc1cccc(C[C@@H](O)F)c1NO: 51.6
CO[C@@H](Nc1ccc(F)cc1)C(=O)O: 20.2
O=[N+]([O-])c1ccc([C@@H](CO)CF)cc1: 83.4
O=[N+]([O-])C[C@@H](CO)c1ccc(F)cc1: 81.2
CON[C@@H](C(=O)O)c1ccc(F)cc1: 51.7
N[C@@](O)(Cc1ccc(F)cc1)C(=O)O: 0.0
COc1ccc(N(CF)C(=O)O)cc1: 12.5
COC[C@@H](F)c1ccc([N+](=O)[O-])cc1: 92.4
Nc1ccc(COC(=O)OCF)cc1: 9.0
CO/C(=N/O)c1c(C)ccc(O)c1F: 62.0
O=C(O)N(CCO)c1ccc(F)cc1: 6.5
O=C(O)[C@@H](NCO)c1ccc(F)cc1: 12.3

**C5H9NO3 (±0.4 kcal/mol)**

CON1C[C@@H](O)CC1=O: 20.8
CO[C@@H]1C(=O)N[C@@H]1CO: 5.2
O=C1C[C@@H](O)CCN1O: 5.0
CO[C@@H]1NC(=O)[C@H]1CO: 0.0

**C4H8N2O3 (±0.19 kcal/mol)**

N[C@@H]1CO[C@H]([N+](=O)[O-])C1: 0.0
N[C@@H]1CO[C@@H]([N+](=O)[O-])C1: 0.6

**C19H33N3S (±0.3 kcal/mol)**

C(=C/[C@@]12CCCC[C@]13NCCCN[C@@H]3CC2)/N1CCCCSC1: 4.9
C(=C/[C@@]12CCCC[C@]13NCCCN[C@H]3CC2)/N1CCCCSC1: 19.1
C(=C/[C@@]12CCCC[C@@]13NCCCN[C@@H]3CC2)/N1CCCCSC1: 0.0
C(=C/[C@@]12CCCC[C@@]13NCCCN[C@H]3CC2)/N1CCCCSC1: 2.1

**C4H11NO4S3 (±0.5 kcal/mol)**

CSCNS(=O)(=O)CS(C)(=O)=O: 2.0
CSCS(=O)(=O)NCS(C)(=O)=O: 0.0

**C12H20N2S3 (±0.7 kcal/mol)**

C1CC[C@@H]2S[C@@H](/N=N/[C@@H]3CSCS3)CC[C@H]2C1: 28.2
CC(C)(CCSC1CCSCC1)c1ncsn1: 0.0

**C6H10O (±0.17 kcal/mol)**

C=C/C=C\CCO: 1.1
C=C/C=C/CCO: 0.0